# Bonds broken and formed, calculated (isolated molecules, 298.15 K, bond dissociation enthalpies in kJ/mol, machine-learned potential, ±2 kJ/mol)

NCC1=CC(=O)C=CC1=O + ClCl → NC(Cl)C1=CC(=O)C=CC1=O + Cl
Broken: C-H in NCC1=CC(=O)C=CC1=O 292, Cl-Cl in ClCl 242
Formed: C-Cl in NC(Cl)C1=CC(=O)C=CC1=O 239, H-Cl in Cl 431
ΔH = 534 - 670 = -136 kJ/mol